Distorted molecules, calculated positions (Å), displacements from the relaxed shape (Å), forces (meV/Å, ±9) and work on the way back, half of force times distance (meV). Atoms in the order of the SMILES, hydrogens last

C[Si](C)(C)C1=C[C@H](c2ccco2)C1

{"atoms": ["C", "Si", "C", "C", "C", "C", "C", "C", "C", "C", "C", "O", "C", "H", "H", "H", "H", "H", "H", "H", "H", "H", "H", "H", "H", "H", "H", "H", "H"],
 "positions": [[-3.219, -0.951, -0.009], [-1.478, -1.69, 0.009], [-1.437, -3.103, 1.158], [-0.956, -2.33, -1.701], [-0.299, -0.395, 0.553], [-0.298, 0.906, 0.861], [0.976, 1.147, 1.168], [1.807, 2.122, 0.32], [1.397, 2.82, -0.805], [2.499, 3.619, -1.225], [3.494, 3.342, -0.263], [3.07, 2.474, 0.6], [1.329, -0.353, 0.669], [-3.476, -0.673, 0.828], [-3.217, -0.11, -0.78], [-3.889, -1.717, -0.423], [-0.368, -3.529, 1.25], [-2.139, -3.966, 0.89], [-1.72, -2.828, 2.189], [0.017, -2.686, -1.714], [-1.683, -3.096, -2.112], [-1.001, -1.485, -2.53], [-1.273, 1.57, 0.984], [1.264, 1.297, 2.243], [0.324, 2.83, -1.173], [2.467, 4.38, -1.963], [4.478, 3.614, -0.23], [1.655, -1.062, 1.475], [1.896, -0.524, -0.163]],
 "displacements": [[-0.042, 0.003, 0.071], [-0.009, 0.015, 0.049], [-0.023, 0.035, 0.001], [0.014, -0.039, 0.041], [-0.03, 0.002, 0.04], [0.105, 0.011, -0.015], [-0.087, 0.014, 0.014], [0.08, -0.032, 0.007], [0.082, -0.075, -0.059], [0.054, -0.058, -0.068], [0.042, -0.006, 0.051], [0.035, 0.053, 0.008], [0.082, 0.013, -0.049], [0.007, -0.056, -0.083], [-0.005, -0.014, -0.027], [0.025, -0.038, 0.006], [0.039, 0.023, 0.021], [-0.059, -0.027, 0.056], [0.001, -0.001, 0.033], [-0.035, -0.011, 0.025], [-0.058, -0.004, -0.023], [0.018, -0.008, -0.064], [-0.014, 0.016, 0.032], [-0.046, -0.002, 0.039], [-0.006, -0.053, 0.006], [-0.029, -0.007, 0.0], [0.004, -0.051, -0.005], [0.023, -0.039, -0.023], [0.053, -0.037, 0.023]],
 "forces": [[3243.0, -2435.0, -10038.0], [-722.0, 221.0, -1113.0], [654.0, -2307.0, 1173.0], [-3026.0, 2073.0, -1912.0], [2296.0, -149.0, -802.0], [-9737.0, 470.0, -729.0], [9791.0, 951.0, 891.0], [-2463.0, 700.0, -891.0], [-1511.0, -272.0, 386.0], [797.0, -681.0, 2151.0], [-2562.0, 1500.0, -3730.0], [-135.0, -2190.0, 2369.0], [-3364.0, -663.0, 4122.0], [-2849.0, 2991.0, 8446.0], [-110.0, -863.0, 1161.0], [16.0, 201.0, 283.0], [-1571.0, 493.0, -240.0], [1030.0, 1161.0, 91.0], [102.0, 76.0, -354.0], [1842.0, -918.0, 4.0], [898.0, 573.0, 688.0], [137.0, -1400.0, 1758.0], [2202.0, -1092.0, -254.0], [-406.0, -117.0, -782.0], [1765.0, -124.0, 346.0], [348.0, 240.0, -522.0], [2138.0, 690.0, 318.0], [-61.0, 766.0, -504.0], [1258.0, 105.0, -2316.0]],
 "work": [[428.0], [22.0], [47.0], [101.0], [51.0], [503.0], [413.0], [113.0], [63.0], [32.0], [153.0], [51.0], [243.0], [444.0], [9.0], [3.0], [27.0], [44.0], [6.0], [27.0], [35.0], [49.0], [28.0], [6.0], [1.0], [6.0], [14.0], [10.0], [-5.0]]}

Sum of the work: 2926 meV. Energy above the relaxed shape: 2729 meV

CC(=O)NC(=S)Cc1ccco1

{"atoms": ["C", "C", "O", "N", "C", "S", "C", "C", "C", "C", "C", "O", "H", "H", "H", "H", "H", "H", "H", "H", "H"],
 "positions": [[2.151, 1.292, -1.988], [1.505, 0.909, -0.653], [1.091, 1.819, -0.053], [1.595, -0.334, -0.481], [1.294, -1.303, 0.745], [1.811, -2.774, 0.639], [0.378, -0.471, 1.487], [-0.884, -0.335, 1.003], [-1.615, 0.746, 0.848], [-3.16, 0.124, 0.173], [-2.95, -1.08, 0.489], [-1.643, -1.606, 1.132], [2.039, 2.334, -2.064], [3.154, 1.056, -2.26], [1.621, 0.976, -2.777], [2.105, -0.937, -1.2], [0.356, -1.266, 2.273], [0.751, 0.404, 1.947], [-1.518, 1.654, 0.73], [-3.801, 0.778, 0.0], [-3.534, -1.821, 0.315]],
 "displacements": [[0.061, -0.049, 0.091], [-0.046, -0.024, 0.079], [-0.015, 0.101, -0.124], [-0.031, 0.108, 0.04], [0.051, -0.1, 0.181], [0.115, -0.005, 0.002], [0.02, 0.092, -0.121], [0.144, 0.042, -0.089], [0.135, 0.042, 0.145], [-0.125, -0.084, -0.138], [0.038, 0.054, 0.002], [0.13, -0.094, 0.17], [-0.022, -0.088, 0.087], [0.039, 0.062, -0.055], [0.137, 0.072, 0.094], [-0.016, 0.038, 0.02], [0.012, -0.037, -0.193], [-0.001, -0.004, 0.053], [-0.118, -0.067, 0.035], [0.075, 0.004, 0.05], [0.164, 0.104, -0.021]],
 "forces": [[895.0, 1110.0, 1269.0], [3189.0, 3015.0, -5297.0], [-2579.0, 2840.0, 4038.0], [1561.0, -10304.0, 1539.0], [708.0, 4993.0, -5545.0], [373.0, -1285.0, 525.0], [3382.0, -3839.0, 5526.0], [-4836.0, -1589.0, 450.0], [-5197.0, -9104.0, -2105.0], [10217.0, -382.0, 4255.0], [4230.0, -1726.0, 2245.0], [-2112.0, 4760.0, -3405.0], [166.0, 1468.0, 171.0], [978.0, -537.0, 658.0], [-2338.0, -1720.0, -2814.0], [-950.0, 1695.0, 1202.0], [-1052.0, 1089.0, 1028.0], [903.0, 893.0, -131.0], [1884.0, 8722.0, -863.0], [-5903.0, 4938.0, -2006.0], [-3514.0, -5037.0, -740.0]],
 "work": [[-58.0], [319.0], [88.0], [550.0], [733.0], [-25.0], [477.0], [402.0], [695.0], [916.0], [-36.0], [650.0], [59.0], [16.0], [354.0], [-52.0], [126.0], [6.0], [418.0], [262.0], [542.0]]}

Sum of the work: 6441 meV. Energy above the relaxed shape: 7131 meV

Br/N=C/C=C/c1ccccc1

{"atoms": ["Br", "N", "C", "C", "C", "C", "C", "C", "C", "C", "C", "H", "H", "H", "H", "H", "H", "H", "H"],
 "positions": [[1.103, 3.902, -4.413], [0.04, 3.005, -3.138], [0.704, 2.147, -2.454], [0.014, 1.38, -1.436], [0.673, 0.469, -0.698], [0.116, -0.375, 0.356], [-1.03, -0.53, 0.881], [-1.713, -1.149, 1.739], [-0.858, -2.039, 2.388], [0.48, -2.096, 2.024], [0.962, -1.27, 1.016], [1.767, 1.962, -2.6], [-1.04, 1.581, -1.308], [1.733, 0.331, -0.893], [-1.909, 0.357, 0.238], [-2.755, -1.101, 2.017], [-1.238, -2.68, 3.171], [1.151, -2.782, 2.523], [2.005, -1.315, 0.733]],
 "displacements": [[0.0, 0.0, 0.0], [0.0, 0.0, 0.0], [0.0, 0.0, 0.0], [0.0, 0.0, 0.0], [0.0, 0.0, 0.0], [0.0, 0.0, 0.0], [0.202, -0.205, 0.148], [0.0, 0.0, 0.0], [0.0, 0.0, 0.0], [0.0, 0.0, 0.0], [0.0, 0.0, 0.0], [0.0, 0.0, 0.0], [0.0, 0.0, 0.0], [0.0, 0.0, 0.0], [0.0, 0.0, 0.0], [0.0, 0.0, 0.0], [0.0, 0.0, 0.0], [0.0, 0.0, 0.0], [0.0, 0.0, 0.0]],
 "forces": [[-19.0, -8.0, 15.0], [24.0, -14.0, 8.0], [39.0, 2.0, -19.0], [-35.0, -68.0, 86.0], [-524.0, 254.0, -93.0], [6872.0, -1321.0, -814.0], [-9085.0, 9707.0, -7185.0], [-1221.0, -4851.0, 5409.0], [-283.0, -1079.0, 1205.0], [157.0, -96.0, 52.0], [1571.0, -390.0, -89.0], [21.0, 10.0, -18.0], [-50.0, -39.0, 54.0], [-60.0, -80.0, 102.0], [2197.0, -2155.0, 1543.0], [129.0, 365.0, -414.0], [132.0, -132.0, 98.0], [-29.0, 27.0, -21.0], [166.0, -133.0, 81.0]],
 "work": [[0.0], [0.0], [0.0], [0.0], [0.0], [0.0], [2444.0], [0.0], [0.0], [0.0], [0.0], [0.0], [0.0], [0.0], [0.0], [0.0], [0.0], [0.0], [0.0]]}

Sum of the work: 2444 meV. Energy above the relaxed shape: 2859 meV

O=C(CC(F)(F)F)[C@H](O)Cc1ccccc1

{"atoms": ["O", "C", "C", "C", "F", "F", "F", "C", "O", "C", "C", "C", "C", "C", "C", "C", "H", "H", "H", "H", "H", "H", "H", "H", "H", "H", "H"],
 "positions": [[1.931, -0.764, 1.482], [1.671, 0.014, 0.562], [1.995, -0.411, -0.835], [2.938, 0.557, -1.516], [2.326, 1.747, -1.751], [3.35, 0.068, -2.718], [4.026, 0.782, -0.813], [0.945, 1.31, 0.877], [0.693, 1.378, 2.246], [-0.321, 1.431, 0.079], [-1.274, 0.312, 0.145], [-1.824, -0.131, 1.34], [-2.643, -1.223, 1.324], [-2.95, -1.934, 0.165], [-2.435, -1.529, -1.052], [-1.554, -0.383, -1.043], [2.488, -1.375, -0.815], [1.108, -0.47, -1.442], [1.666, 2.098, 0.587], [1.068, 0.652, 2.639], [-0.096, 1.739, -0.977], [-0.852, 2.359, 0.514], [-1.642, 0.387, 2.198], [-3.13, -1.568, 2.28], [-3.61, -2.834, 0.222], [-2.644, -2.051, -1.96], [-1.167, -0.064, -1.981]],
 "displacements": [[0.035, 0.026, -0.025], [0.024, 0.042, -0.036], [-0.011, -0.004, -0.01], [0.008, -0.003, 0.002], [-0.02, 0.005, 0.013], [0.022, -0.001, -0.024], [0.002, -0.024, -0.022], [-0.013, 0.016, -0.017], [-0.007, -0.005, -0.023], [0.019, -0.045, -0.011], [-0.005, 0.021, 0.019], [0.019, 0.013, 0.017], [0.041, 0.027, -0.016], [0.019, 0.004, 0.001], [-0.021, -0.024, -0.018], [0.018, 0.015, 0.005], [-0.011, -0.001, -0.022], [0.008, 0.021, -0.018], [0.017, 0.007, -0.009], [-0.025, 0.058, -0.029], [-0.009, 0.025, -0.034], [-0.027, 0.002, 0.001], [-0.014, -0.004, -0.039], [-0.008, 0.007, 0.006], [0.015, -0.039, 0.042], [-0.004, -0.029, -0.004], [-0.006, -0.012, 0.009]],
 "forces": [[-193.0, 996.0, -930.0], [-132.0, -1565.0, 1756.0], [785.0, 530.0, -494.0], [-499.0, -172.0, -1160.0], [491.0, -506.0, 9.0], [-444.0, 366.0, 672.0], [356.0, 268.0, 405.0], [1292.0, -294.0, -71.0], [-1611.0, 2998.0, -1371.0], [-1047.0, 3316.0, -401.0], [224.0, -1135.0, -1379.0], [-344.0, -722.0, -2095.0], [-1459.0, -1320.0, 1603.0], [-696.0, -1026.0, -168.0], [1386.0, 1746.0, 824.0], [-1575.0, -1532.0, 701.0], [-23.0, -135.0, 145.0], [-403.0, -44.0, -185.0], [-469.0, 26.0, 50.0], [1543.0, -2940.0, 1498.0], [-117.0, -531.0, 885.0], [823.0, -1175.0, -566.0], [488.0, 1230.0, 2234.0], [693.0, 436.0, -1082.0], [641.0, 976.0, -19.0], [-91.0, -156.0, -373.0], [384.0, 366.0, -489.0]],
 "work": [[-21.0], [66.0], [3.0], [3.0], [6.0], [13.0], [7.0], [10.0], [-14.0], [82.0], [26.0], [26.0], [61.0], [9.0], [43.0], [24.0], [1.0], [0.0], [4.0], [126.0], [21.0], [13.0], [49.0], [4.0], [15.0], [-3.0], [6.0]]}

Sum of the work: 580 meV. Energy above the relaxed shape: 577 meV

N[C@](O)(CO)[C@H]1CO1

{"atoms": ["N", "C", "O", "C", "O", "C", "C", "O", "H", "H", "H", "H", "H", "H", "H", "H", "H"],
 "positions": [[0.178, -1.108, -1.428], [-0.268, -0.272, -0.269], [-1.407, -0.819, 0.397], [-0.839, 0.969, -0.883], [0.085, 1.698, -1.69], [0.854, -0.072, 0.637], [0.651, 0.318, 1.919], [1.095, -0.908, 1.598], [-0.643, -1.461, -1.76], [0.662, -1.886, -0.999], [-0.914, -1.519, 1.064], [-1.133, 1.627, -0.155], [-1.692, 0.676, -1.467], [0.516, 0.895, -2.27], [1.841, 0.324, 0.105], [-0.354, 0.428, 2.398], [1.441, 0.991, 2.552]],
 "displacements": [[-0.015, 0.002, -0.064], [0.035, 0.002, 0.018], [-0.038, 0.028, -0.04], [0.009, -0.036, 0.024], [-0.051, 0.045, -0.011], [-0.009, -0.087, 0.001], [0.007, -0.032, -0.117], [0.047, 0.071, -0.057], [-0.048, 0.05, 0.098], [-0.083, -0.009, 0.0], [0.061, -0.03, 0.024], [0.026, -0.062, -0.034], [0.037, -0.065, 0.035], [-0.024, -0.067, -0.053], [0.068, -0.016, -0.048], [0.015, 0.007, -0.008], [0.04, 0.081, -0.016]],
 "forces": [[2124.0, 1390.0, 2506.0], [-1537.0, -850.0, -2253.0], [2771.0, -2930.0, 2566.0], [1362.0, 124.0, -1654.0], [1484.0, -3512.0, -1932.0], [3456.0, 4142.0, -7430.0], [-93.0, 5756.0, 7478.0], [959.0, -6391.0, 3012.0], [-2618.0, -1304.0, -1480.0], [296.0, -291.0, -341.0], [-2186.0, 2276.0, -2158.0], [-904.0, 1537.0, 1928.0], [-563.0, -248.0, -264.0], [-1329.0, 2953.0, 1905.0], [-2243.0, -702.0, 801.0], [790.0, -415.0, -776.0], [-1771.0, -1537.0, -1906.0]],
 "work": [[95.0], [48.0], [145.0], [16.0], [106.0], [199.0], [530.0], [290.0], [42.0], [11.0], [127.0], [92.0], [7.0], [133.0], [90.0], [-8.0], [82.0]]}

Sum of the work: 2007 meV. Energy above the relaxed shape: 2055 meV